# Geometry, calculated (gas phase, Å, at the energy minimum)

16
C7H8O
H 3.1679 -0.8954 -2.2091
C -1.1997 -0.5894 2.4408
C -1.7666 1.2020 0.0277
H 0.4924 -1.1361 1.3661
H -2.1037 -0.0089 2.5170
H 1.9772 0.3201 -2.9311
C 2.2534 -0.3301 -2.1116
C 0.2596 0.3246 -0.8690
C 1.4858 -0.4280 -1.0167
H -0.9386 -1.2482 3.2563
O -2.6646 1.3591 0.8236
C -0.3973 -0.5206 1.3698
H 1.7915 -1.0882 -0.2172
C -0.5988 0.3069 0.1841
H 0.0084 0.9743 -1.7024
H -1.7668 1.7579 -0.9283

Structure: C=C/C=C(\C=C)C=O

40
C11H16N7O5P
O -2.0712 1.8729 0.3977
C -3.1089 -1.7462 3.1663
P -2.6223 -1.0690 1.5316
C -2.1890 -1.1940 -1.6771
C -1.1752 -2.1291 1.1457
H -3.9291 -1.1339 3.5392
C -1.7227 0.4213 2.1807
H -2.3058 -1.7395 3.9037
C 4.7647 4.6177 -2.1914
H -3.0479 -4.0395 -1.5283
C 1.2471 0.0589 -0.8189
O 3.3024 2.9158 -1.5535
H 1.2858 2.2860 -0.5605
O -0.6508 0.9554 -1.9576
H -3.4845 -2.7612 3.0468
C -0.1740 0.0330 -1.3251
H -0.5494 1.9385 1.6024
H -1.0962 -3.3671 2.9187
H -0.9558 0.1143 2.8959
N 0.5574 -2.7756 -0.3794
H -1.7972 1.7436 -0.5214
N 0.3953 -3.8803 1.6286
C 1.8151 1.4290 -0.9658
N -0.9251 -1.1160 -1.0689
H -2.5327 -0.2729 -2.1165
C -0.6644 -3.1320 1.9563
C 4.4283 3.1597 -2.3021
H 3.9174 5.2201 -2.5108
N -1.0553 1.1894 1.1383
N -2.9432 -2.2098 -1.8260
H 1.2691 -0.2433 0.2281
N 2.9286 1.5524 -1.5673
O -2.4135 -3.3736 -1.2534
H 5.6283 4.8260 -2.8120
O 5.0213 2.3367 -2.9284
H -2.4745 1.0198 2.7084
C -0.5085 -2.0445 -0.0751
N 1.0121 -3.6692 0.4836
H 4.9803 4.8677 -1.1548
H 1.8439 -0.6613 -1.3778

Structure: CC(=O)O/N=C/CC(=O)N(/C=N\O)c1nnncc1[P@@](C)CNO

26
C6H13NO4S2
H -0.7444 -3.1252 0.2621
H 0.5577 2.6535 1.9392
H 0.4680 0.2355 -3.6092
C 1.5398 0.4616 -0.9244
H -0.2120 1.6204 -2.6934
H -0.9140 -2.8999 2.8069
O -2.1083 0.0155 1.1616
H -1.5673 -2.0677 -0.9212
H -1.4479 -1.3758 3.5610
H -0.3125 1.2015 1.3399
H 1.9220 0.7172 -1.9114
S 1.3093 2.0627 -0.1407
H 2.3135 -0.0448 -0.3556
H -0.0127 -1.3813 2.4864
O 2.6262 2.6093 0.0037
O -0.6109 -0.2649 -1.9019
C -0.3741 0.5982 -3.0207
C 0.3215 -0.4149 -0.9509
H 1.3700 1.0628 1.9780
C 0.6571 1.6882 1.4468
O 0.3171 2.7893 -0.8802
C -0.9739 -2.0942 -0.0078
S -2.0815 -1.4627 1.3044
N 0.2226 -1.3020 -0.0391
C -0.9872 -1.8206 2.6828
H -1.2779 0.5382 -3.6164

Structure: CO/C(CS(C)(=O)=O)=N\C[S@@](C)=O